**Bond lengths and angles, calculated (isolated molecules, atoms numbered as in the SMILES, hydrogens last)**

CN[C@]1(C(=O)O)CCCC[C@H]2NCC[C@@H](N(C)C)[C@H]21:

bond	length (Å)
C1-N2	1.460
N2-C3	1.470
C3-C4	1.551
C4=O5	1.205
C4-O6	1.340
C3-C7	1.532
C7-C8	1.524
C8-C9	1.536
C9-C10	1.522
C10-C11	1.541
C11-N12	1.457
N12-C13	1.453
C13-C14	1.530
C14-C15	1.532
C15-N16	1.487
N16-C17	1.463
N16-C18	1.464
C15-C19	1.554
C19-C3	1.567
C19-C11	1.550

angle	value (degrees)
C1-N2-C3	115.5
N2-C3-C4	111.3
N2-C3-C7	108.1
N2-C3-C19	106.7
C4-C3-C7	106.0
C4-C3-C19	112.3
C7-C3-C19	112.4
C3-C4-O5	123.3
C3-C4-O6	116.1
O5-C4-O6	120.5
C3-C7-C8	115.7
C7-C8-C9	114.4
C8-C9-C10	111.9
C9-C10-C11	114.7

CN[C@]1(C(=O)O)Cc2c(/C=N/O)ncnc2[C@H](C)N1C(=O)OC:

bond	length (Å)
C1-N2	1.455
N2-C3	1.445
C3-C4	1.538
C4=O5	1.202
C4-O6	1.339
C3-C7	1.539
C7-C8	1.496
C8:C9	1.397
C9-C10	1.469
C10=N11	1.277
N11-O12	1.392
C9:N13	1.344
N13:C14	1.326
C14:N15	1.333
N15:C16	1.332
C16-C17	1.502
C17-C18	1.527
C17-N19	1.467
N19-C20	1.360
C20=O21	1.216
C20-O22	1.344
O22-C23	1.432
N19-C3	1.470
C16:C8	1.392

angle	value (degrees)
C1-N2-C3	115.4
N2-C3-C4	110.1
N2-C3-C7	108.2
N2-C3-N19	114.6
C4-C3-C7	105.9
C4-C3-N19	107.0
C7-C3-N19	110.7
C3-C4-O5	122.8
C3-C4-O6	113.6
O5-C4-O6	123.5
C3-C7-C8	113.3
C7-C8-C9	126.7
C7-C8-C16	117.5
C9-C8-C16	115.8

CN[C@]1(C(=O)O)Cc2c(/C=N\O)ncnc2[C@H](C)N1C(=O)OC:

bond	length (Å)
C1-N2	1.455
N2-C3	1.443
C3-C4	1.539
C4=O5	1.202
C4-O6	1.338
C3-C7	1.539
C7-C8	1.496
C8:C9	1.399
C9-C10	1.463
C10=N11	1.293
N11-O12	1.358
C9:N13	1.348
N13:C14	1.328
C14:N15	1.328
N15:C16	1.335
C16-C17	1.502
C17-C18	1.527
C17-N19	1.467
N19-C20	1.362
C20=O21	1.216
C20-O22	1.343
O22-C23	1.433
N19-C3	1.470
C16:C8	1.389

angle	value (degrees)
C1-N2-C3	115.5
N2-C3-C4	110.3
N2-C3-C7	108.0
N2-C3-N19	114.9
C4-C3-C7	106.1
C4-C3-N19	107.0
C7-C3-N19	110.2
C3-C4-O5	122.7
C3-C4-O6	113.5
O5-C4-O6	123.7
C3-C7-C8	113.0
C7-C8-C9	126.1
C7-C8-C16	117.3
C9-C8-C16	116.5

CN[C@]1(C(C)(F)F)C[C@]1(CCO)[Si](C)(C)C/C=N\O:

bond	length (Å)
C1-N2	1.459
N2-C3	1.435
C3-C4	1.520
C4-C5	1.506
C4-F6	1.370
C4-F7	1.372
C3-C8	1.491
C8-C9	1.523
C9-C10	1.529
C10-C11	1.520
C11-O12	1.419
C9-Si13	1.890
Si13-C14	1.862
Si13-C15	1.871
Si13-C16	1.906
C16-C17	1.485
C17=N18	1.279
N18-O19	1.411
C9-C3	1.530

angle	value (degrees)
C1-N2-C3	117.8
N2-C3-C4	115.3
N2-C3-C8	116.5
N2-C3-C9	115.1
C4-C3-C8	117.9
C4-C3-C9	120.5
C8-C3-C9	60.5
C3-C4-C5	115.3
C3-C4-F6	110.9
C3-C4-F7	108.3
C5-C4-F6	108.9
C5-C4-F7	108.2
F6-C4-F7	104.6
C3-C8-C9	61.0

CN[C@]1(C(C)(F)F)C[C@@]1(CCO)[Si](C)(C)C/C=N/O:

bond	length (Å)
C1-N2	1.457
N2-C3	1.432
C3-C4	1.513
C4-C5	1.505
C4-F6	1.373
C4-F7	1.371
C3-C8	1.490
C8-C9	1.527
C9-C10	1.536
C10-C11	1.526
C11-O12	1.417
C9-Si13	1.897
Si13-C14	1.865
Si13-C15	1.870
Si13-C16	1.908
C16-C17	1.482
C17=N18	1.275
N18-O19	1.409
C9-C3	1.538

angle	value (degrees)
C1-N2-C3	117.5
N2-C3-C4	115.5
N2-C3-C8	114.3
N2-C3-C9	115.8
C4-C3-C8	118.0
C4-C3-C9	121.4
C8-C3-C9	60.6
C3-C4-C5	115.0
C3-C4-F6	109.7
C3-C4-F7	109.9
C5-C4-F6	108.1
C5-C4-F7	108.6
F6-C4-F7	105.0
C3-C8-C9	61.3

CN[C@]1(C(C)=O)CC[C@H](C(=O)N[C@@]23CCCC[C@H]2CNCC3)N1:

bond	length (Å)
C1-N2	1.458
N2-C3	1.449
C3-C4	1.538
C4-C5	1.506
C4=O6	1.209
C3-C7	1.567
C7-C8	1.528
C8-C9	1.541
C9-C10	1.518
C10=O11	1.224
C10-N12	1.349
N12-C13	1.469
C13-C14	1.532
C14-C15	1.525
C15-C16	1.526
C16-C17	1.526
C17-C18	1.526
C18-C19	1.529
C19-N20	1.457
N20-C21	1.462
C21-C22	1.525
C9-N23	1.455
N23-C3	1.466
C18-C13	1.539
C22-C13	1.532

angle	value (degrees)
C1-N2-C3	116.0
N2-C3-C4	109.2
N2-C3-C7	112.6
N2-C3-N23	113.6
C4-C3-C7	105.3
C4-C3-N23	109.1
C7-C3-N23	106.7
C3-C4-C5	117.3
C3-C4-O6	120.4
C5-C4-O6	122.1
C3-C7-C8	104.7
C7-C8-C9	103.2
C8-C9-C10	111.0
C8-C9-N23	105.0